Conformers, computed (gas phase, atoms numbered as in the SMILES, hydrogens last, ±0.4 kJ/mol)

C[C@@]1(NC[C@@H]2[C@@H]3CCC[C@H]3C[C@H]2NN)CCC[C@@H]1C(N)=O

conformer	shape	ΔE (kJ/mol)
1	C1-C2-N3-C4 64°; C2-N3-C4-C5 -149°; N3-C4-C5-C6 -175°; C11-C12-N13-N14 -171°; C12-N13-N14-H41 -160°	0.00
2	C1-C2-N3-C4 57°; C2-N3-C4-C5 -174°; N3-C4-C5-C6 -75°; C11-C12-N13-N14 -166°; C12-N13-N14-H41 30°; hydrogen bond N3-H···O21 2.11 Å	6.06
3	C1-C2-N3-C4 -53°; C2-N3-C4-C5 -154°; N3-C4-C5-C6 -84°; C11-C12-N13-N14 54°; C12-N13-N14-H41 81°	10.17
4	C1-C2-N3-C4 75°; C2-N3-C4-C5 -158°; N3-C4-C5-C6 -176°; C11-C12-N13-N14 -60°; C12-N13-N14-H41 82°; hydrogen bond N20-H···N3 1.89 Å	10.33
5	C1-C2-N3-C4 -41°; C2-N3-C4-C5 -166°; N3-C4-C5-C6 -79°; C11-C12-N13-N14 -180°; C12-N13-N14-H41 86°; hydrogen bond N14-H···O21 2.28 Å	10.80

C[C@@]1(NCS)CSCCC[C@@](NO)(C(F)(F)F)C1

conformer	shape	ΔE (kJ/mol)
1	C1-C2-N3-C4 49°; C2-N3-C4-S5 -175°; N3-C4-S5-H25 -60°; C10-C11-N12-O13 -48°; C11-N12-O13-H35 -88°; hydrogen bond O13-H···N3 1.78 Å	0.00
2	C1-C2-N3-C4 45°; C2-N3-C4-S5 172°; N3-C4-S5-H25 76°; C10-C11-N12-O13 -45°; C11-N12-O13-H35 -91°; hydrogen bond O13-H···N3 1.82 Å	4.65
3	C1-C2-N3-C4 -38°; C2-N3-C4-S5 -65°; N3-C4-S5-H25 -143°; C10-C11-N12-O13 64°; C11-N12-O13-H35 -124°	5.02
4	C1-C2-N3-C4 54°; C2-N3-C4-S5 176°; N3-C4-S5-H25 75°; C10-C11-N12-O13 -164°; C11-N12-O13-H35 -110°; hydrogen bond N3-H···O13 2.08 Å	7.10
5	C1-C2-N3-C4 -47°; C2-N3-C4-S5 179°; N3-C4-S5-H25 -161°; C10-C11-N12-O13 172°; C11-N12-O13-H35 97°; hydrogen bond O13-H···N3 1.91 Å	13.96

C[C@@]1(NCc2ccccc2)CCO1

conformer	shape	ΔE (kJ/mol)
1	C1-C2-N3-C4 -170°; C2-N3-C4-C5 -89°; N3-C4-C5-C6 140°	0.00
2	C1-C2-N3-C4 -170°; C2-N3-C4-C5 115°; N3-C4-C5-C6 -64°	1.42
3	C1-C2-N3-C4 -60°; C2-N3-C4-C5 -167°; N3-C4-C5-C6 116°	1.49
4	C1-C2-N3-C4 -60°; C2-N3-C4-C5 -167°; N3-C4-C5-C6 105°	1.62
5	C1-C2-N3-C4 -59°; C2-N3-C4-C5 93°; N3-C4-C5-C6 -146°	2.70

C[C@@]1(NCn2nnc(Br)n2)CCSC1

conformer	shape	ΔE (kJ/mol)
1	C1-C2-N3-C4 -51°; C2-N3-C4-N5 -60°; N3-C4-N5-N6 110°	0.00
2	C1-C2-N3-C4 49°; C2-N3-C4-N5 61°; N3-C4-N5-N6 64°	2.48
3	C1-C2-N3-C4 -84°; C2-N3-C4-N5 61°; N3-C4-N5-N6 70°	2.99
4	C1-C2-N3-C4 164°; C2-N3-C4-N5 63°; N3-C4-N5-N6 -109°	7.31
5	C1-C2-N3-C4 -76°; C2-N3-C4-N5 63°; N3-C4-N5-N6 65°	7.60

C[C@@]1(NN)O[C@@H]1NN

conformer	shape	ΔE (kJ/mol)
1	C1-C2-N3-N4 67°; C2-N3-N4-H13 78°; O5-C6-N7-N8 79°; C6-N7-N8-H17 158°	0.00
2	C1-C2-N3-N4 -47°; C2-N3-N4-H13 -148°; O5-C6-N7-N8 68°; C6-N7-N8-H17 84°	3.09
3	C1-C2-N3-N4 -81°; C2-N3-N4-H13 90°; O5-C6-N7-N8 68°; C6-N7-N8-H17 -33°	3.25
4	C1-C2-N3-N4 -83°; C2-N3-N4-H13 89°; O5-C6-N7-N8 81°; C6-N7-N8-H17 157°	4.90
5	C1-C2-N3-N4 -77°; C2-N3-N4-H13 -93°; O5-C6-N7-N8 176°; C6-N7-N8-H17 -37°	9.26

C[C@@]1(NN)O[C@H]1NN

conformer	shape	ΔE (kJ/mol)
1	C1-C2-N3-N4 64°; C2-N3-N4-H13 83°; O5-C6-N7-N8 -67°; C6-N7-N8-H17 34°	0.00
2	C1-C2-N3-N4 75°; C2-N3-N4-H13 -86°; O5-C6-N7-N8 -82°; C6-N7-N8-H17 -157°	0.75
3	C1-C2-N3-N4 65°; C2-N3-N4-H13 82°; O5-C6-N7-N8 -81°; C6-N7-N8-H17 -158°	1.14
4	C1-C2-N3-N4 69°; C2-N3-N4-H13 33°; O5-C6-N7-N8 -84°; C6-N7-N8-H17 82°	8.44
5	C1-C2-N3-N4 -70°; C2-N3-N4-H13 -87°; O5-C6-N7-N8 -65°; C6-N7-N8-H17 -84°	9.83